## Isomers of C4H9NO2S (calculated, gas phase, 298.15 K, machine-learned potential, ±1.5 kJ/mol)

isomer: enthalpy above the lowest of these (kJ/mol)
- C[C@H](CS)C[N+](=O)[O-]: 277.5
- NCC(=O)C[C@H](O)S: 59.9
- C=C(C)CS(N)(=O)=O: 83.4
- CNC(=O)C[S@](C)=O: 60.9
- CS(=O)(=O)/C=C/CN: 137.2
- NC(=O)CSCCO: 0.0
- C/N=C(/CO)[S@](C)=O: 192.2
- O=[N+]([O-])CCCCS: 285.1
- O=C(CS)NCCO: 13.4
- C[C@H]1C[N@]1S(C)(=O)=O: 150.6
- COC(=O)[C@H](N)CS: 26.8
- C=CCCS(N)(=O)=O: 96.6